Calculated dissociation curves of hydrosulfide ([SH-]) and neopentane (CC(C)(C)C), S···H (isolated molecules, molecules kept rigid in the shapes that they have in contact, zero with the same shapes far apart, ±0.4 kJ/mol)

| distance (Å) | interaction energy (kJ/mol) |
| --- | --- |
| 2.36 | -24.1 |
| 2.56 | -29.8 |
| 2.76 | -31.3 |
| 2.96 | -30.3 |
| 3.16 | -28.2 |
| 3.46 | -24.0 |
| 3.76 | -19.8 |
| 4.26 | -13.9 |
| 4.76 | -9.8 |
| 5.76 | -5.1 |
| 6.76 | -2.8 |
| 8.76 | -1.1 |